**Calculated reaction enthalpies from bond strengths (gas phase, 298.15 K, bond dissociation enthalpies in kcal/mol, ±0.6 kcal/mol)**

NC(=O)N1CCC(c2ccccc2)CC1=O + Br → O=C1CC(c2ccccc2)CCN1Br + NC=O
Broken: N-C in NC(=O)N1CCC(c2ccccc2)CC1=O 100.0, Br-H in Br 87.2
Formed: N-Br in O=C1CC(c2ccccc2)CCN1Br 54.0, C-H in NC=O 93.8
ΔH = 187.2 - 147.8 = 39.4 kcal/mol